Computed tautomers (isolated molecules, 298.15 K, ±0.7 kcal/mol)

tautomer A,tautomer B,ΔH (A to B) (kcal/mol),ΔG (A to B) (kcal/mol)
OC(=NCCc1ccccc1)OCC(F)(F)F,O=C(NCCc1ccccc1)OCC(F)(F)F,-20.4,-20.6